# Calculated conformers (isolated molecules, atoms numbered as in the SMILES, hydrogens last, ±0.1 kcal/mol)

## c1nnc(CNCN[C@H]2CC[C@H]3CCCC[C@@H]3O2)s1

| conformer | shape | energy above the lowest (kcal/mol) |
| --- | --- | --- |
| 1 | N3-C4-C5-N6 142°; C4-C5-N6-C7 176°; C5-N6-C7-N8 58°; N6-C7-N8-C9 62°; C7-N8-C9-C10 173°; hydrogen bond N6-H···O18 2.26 Å | 0.00 |
| 2 | N3-C4-C5-N6 -58°; C4-C5-N6-C7 -62°; C5-N6-C7-N8 -180°; N6-C7-N8-C9 -84°; C7-N8-C9-C10 -76°; hydrogen bond N6-H···O18 2.20 Å | 1.07 |
| 3 | N3-C4-C5-N6 -122°; C4-C5-N6-C7 86°; C5-N6-C7-N8 -73°; N6-C7-N8-C9 -62°; C7-N8-C9-C10 166° | 3.22 |
| 4 | N3-C4-C5-N6 151°; C4-C5-N6-C7 170°; C5-N6-C7-N8 176°; N6-C7-N8-C9 91°; C7-N8-C9-C10 -63° | 3.48 |
| 5 | N3-C4-C5-N6 101°; C4-C5-N6-C7 -60°; C5-N6-C7-N8 -176°; N6-C7-N8-C9 -177°; C7-N8-C9-C10 180° | 3.61 |

## c1nnc(CNCN[C@H]2CC[C@@H]3CCCC[C@H]3O2)s1

| conformer | shape | energy above the lowest (kcal/mol) |
| --- | --- | --- |
| 1 | N3-C4-C5-N6 -153°; C4-C5-N6-C7 -174°; C5-N6-C7-N8 -179°; N6-C7-N8-C9 81°; C7-N8-C9-C10 179°; N8 on C9 equatorial; C13 on C12 equatorial; C16 on C17 equatorial; C11 on C12 equatorial; O18 on C17 equatorial; hydrogen bond N6-H···O18 2.15 Å | 0.00 |
| 2 | N3-C4-C5-N6 150°; C4-C5-N6-C7 -78°; C5-N6-C7-N8 172°; N6-C7-N8-C9 -73°; C7-N8-C9-C10 179°; N8 on C9 equatorial; C13 on C12 equatorial; C16 on C17 equatorial; C11 on C12 equatorial; O18 on C17 equatorial | 0.14 |
| 3 | N3-C4-C5-N6 22°; C4-C5-N6-C7 66°; C5-N6-C7-N8 170°; N6-C7-N8-C9 -75°; C7-N8-C9-C10 176°; N8 on C9 equatorial; C13 on C12 equatorial; C16 on C17 equatorial; C11 on C12 equatorial; O18 on C17 equatorial | 2.40 |
| 4 | N3-C4-C5-N6 50°; C4-C5-N6-C7 77°; C5-N6-C7-N8 -61°; N6-C7-N8-C9 -62°; C7-N8-C9-C10 167°; N8 on C9 equatorial; C13 on C12 equatorial; C16 on C17 equatorial; C11 on C12 equatorial; O18 on C17 equatorial | 3.38 |
| 5 | N3-C4-C5-N6 -35°; C4-C5-N6-C7 162°; C5-N6-C7-N8 -59°; N6-C7-N8-C9 171°; C7-N8-C9-C10 -70°; N8 on C9 equatorial; C13 on C12 equatorial; C16 on C17 equatorial; C11 on C12 equatorial; O18 on C17 equatorial | 4.76 |

## c1nnc(CNCN[C@H]2CC[C@@H]3CCCC[C@@H]3O2)s1

| conformer | shape | energy above the lowest (kcal/mol) |
| --- | --- | --- |
| 1 | N3-C4-C5-N6 -150°; C4-C5-N6-C7 78°; C5-N6-C7-N8 -174°; N6-C7-N8-C9 -177°; C7-N8-C9-C10 -179° | 0.00 |
| 2 | N3-C4-C5-N6 -117°; C4-C5-N6-C7 61°; C5-N6-C7-N8 -68°; N6-C7-N8-C9 131°; C7-N8-C9-C10 74°; N8 on C9 equatorial; C13 on C12 equatorial; C16 on C17 axial; C11 on C12 axial; O18 on C17 equatorial | 1.57 |
| 3 | N3-C4-C5-N6 -139°; C4-C5-N6-C7 -163°; C5-N6-C7-N8 74°; N6-C7-N8-C9 -161°; C7-N8-C9-C10 -50°; N8 on C9 equatorial; C13 on C12 equatorial; C16 on C17 axial; C11 on C12 axial; O18 on C17 equatorial | 2.12 |
| 4 | N3-C4-C5-N6 150°; C4-C5-N6-C7 -80°; C5-N6-C7-N8 163°; N6-C7-N8-C9 57°; C7-N8-C9-C10 -93°; N8 on C9 equatorial; C13 on C12 equatorial; C16 on C17 axial; C11 on C12 axial; O18 on C17 equatorial | 2.84 |

## CONC(=O)N[C@H]1CO1

| conformer | shape | energy above the lowest (kcal/mol) |
| --- | --- | --- |
| 1 | C1-O2-N3-C4 123°; O2-N3-C4-O5 161°; N3-C4-N6-C7 175°; C4-N6-C7-C8 -178° | 0.00 |
| 2 | C1-O2-N3-C4 -122°; O2-N3-C4-O5 -164°; N3-C4-N6-C7 168°; C4-N6-C7-C8 172° | 0.20 |
| 3 | C1-O2-N3-C4 122°; O2-N3-C4-O5 162°; N3-C4-N6-C7 -177°; C4-N6-C7-C8 50° | 1.13 |
| 4 | C1-O2-N3-C4 119°; O2-N3-C4-O5 162°; N3-C4-N6-C7 177°; C4-N6-C7-C8 93° | 1.60 |
| 5 | C1-O2-N3-C4 131°; O2-N3-C4-O5 151°; N3-C4-N6-C7 -14°; C4-N6-C7-C8 -137° | 4.18 |

## CO[C@H]1C[C@H](C(=O)S(C)(=O)=O)[C@H](O)[C@H]1/C=N\O

| conformer | shape | energy above the lowest (kcal/mol) |
| --- | --- | --- |
| 1 | C1-O2-C3-C4 82°; C4-C5-C6-O7 -23°; C5-C6-S8-C9 170°; C5-C12-O13-H29 72°; C12-C14-C15-N16 -163°; hydrogen bond O13-H···O11 2.00 Å | 0.00 |
| 2 | C1-O2-C3-C4 77°; C4-C5-C6-O7 -11°; C5-C6-S8-C9 134°; C5-C12-O13-H29 -173°; C12-C14-C15-N16 -66°; hydrogen bond O13-H···O17 2.05 Å | 0.67 |
| 3 | C1-O2-C3-C4 72°; C4-C5-C6-O7 4°; C5-C6-S8-C9 -168°; C5-C12-O13-H29 89°; C12-C14-C15-N16 -74°; hydrogen bond O13-H···O10 2.01 Å | 1.44 |
| 4 | C1-O2-C3-C4 171°; C4-C5-C6-O7 150°; C5-C6-S8-C9 -154°; C5-C12-O13-H29 -53°; C12-C14-C15-N16 -75°; hydrogen bond O13-H···O11 1.94 Å | 3.32 |

## CO[C@H]1C[C@H](C(=O)S(C)(=O)=O)[C@@H](O)[C@H]1/C=N\O

| conformer | shape | energy above the lowest (kcal/mol) |
| --- | --- | --- |
| 1 | C1-O2-C3-C4 148°; C4-C5-C6-O7 -90°; C5-C6-S8-C9 -176°; C5-C12-O13-H29 65°; C12-C14-C15-N16 -169°; hydrogen bond O13-H···O2 2.01 Å | 0.00 |
| 2 | C1-O2-C3-C4 82°; C4-C5-C6-O7 135°; C5-C6-S8-C9 -161°; C5-C12-O13-H29 64°; C12-C14-C15-N16 -168°; hydrogen bond O13-H···O2 2.09 Å | 0.09 |
| 3 | C1-O2-C3-C4 80°; C4-C5-C6-O7 -31°; C5-C6-S8-C9 177°; C5-C12-O13-H29 70°; C12-C14-C15-N16 -81°; hydrogen bond O13-H···O2 1.98 Å | 0.17 |
| 4 | C1-O2-C3-C4 170°; C4-C5-C6-O7 -23°; C5-C6-S8-C9 175°; C5-C12-O13-H29 -66°; C12-C14-C15-N16 -138°; hydrogen bond O13-H···O10 1.97 Å | 0.59 |
| 5 | C1-O2-C3-C4 83°; C4-C5-C6-O7 100°; C5-C6-S8-C9 168°; C5-C12-O13-H29 66°; C12-C14-C15-N16 -168°; hydrogen bond O13-H···O2 2.03 Å | 0.65 |